Bond strengths (computed, gas phase, 298.15 K, from a machine-learned potential, ±0.5 kcal/mol):

**NC(=S)CC=O**

bond	radicals formed	bond dissociation enthalpy (kcal/mol)
C-N	[NH2] (amino radical) + O=CC[C]=S	99.8
C-C	N[C]=S + [CH2]C=O	78.2
C-C	[CH2]C(N)=S + [CH]=O (formyl radical)	74.2
N-H	[NH]C(=S)CC=O + [H] (hydrogen atom)	97.5
C-H	NC(=S)[CH]C=O + [H] (hydrogen atom)	83.2
C-H	NC(=S)C[C]=O + [H] (hydrogen atom)	90.1

**CCCN(C)C(=O)CO**

bond	radicals formed	bond dissociation enthalpy (kcal/mol)
C-C	[CH3] (methyl radical) + [CH2]CN(C)C(=O)CO	90.6
C-C	[CH2]C (ethyl radical) + [CH2]N(C)C(=O)CO	81.9
C-N	[CH2]CC + C[N]C(=O)CO	91.7
C-N	CCC[N]C(=O)CO + [CH3] (methyl radical)	90.1
C-N	CCC[N]C + O=[C]CO	94.1
C-C	CCCN(C)[C]=O + [CH2]O	84.7
C-O	[CH2]C(=O)N(C)CCC + [OH] (hydroxyl radical)	93.7
C-H	[CH2]CCN(C)C(=O)CO + [H] (hydrogen atom)	101.3
C-H	C[CH]CN(C)C(=O)CO + [H] (hydrogen atom)	98.8
C-H	CC[CH]N(C)C(=O)CO + [H] (hydrogen atom)	96.7
C-H	[CH2]N(CCC)C(=O)CO + [H] (hydrogen atom)	92.5
C-H	CCCN(C)C(=O)[CH]O + [H] (hydrogen atom)	85.4
O-H	CCCN(C)C(=O)C[O] + [H] (hydrogen atom)	109.6

**Cc1nnnn1P(C)C**

bond	radicals formed	bond dissociation enthalpy (kcal/mol)
C-C	[CH3] (methyl radical) + CP(C)n1[c]nnn1	115.1
N-P	CC1=NN=N[N]1 + C[P]C	88.4
C-P	C[P]n1nnnc1C + [CH3] (methyl radical)	74.5
C-H	[CH2]c1nnnn1P(C)C + [H] (hydrogen atom)	93.6
C-H	[CH2]P(C)n1nnnc1C + [H] (hydrogen atom)	100.1